Effects of one substituent, computed (gas phase, 298.15 K, ±0.5 kcal/mol):

Bond dissociation enthalpy

substituent	molecule	product	bond dissociation enthalpy (kcal/mol)
trimethylsilyl	C[Si](C)(C)CCC#N	C[Si](C)(C)C[CH]C#N + [H]	89.0
dihydroxyboryl	N#CCCB(O)O	N#C[CH]CB(O)O + [H]	91.6
tert-butyl	CC(C)(C)CCC#N	CC(C)(C)C[CH]C#N + [H]	91.9
H	CCC#N	C[CH]C#N + [H]	92.6
mercapto	N#CCCS	N#C[CH]CS + [H]	92.8
cyclobutyl	N#CCCC1CCC1	N#C[CH]CC1CCC1 + [H]	93.1
vinyl	C=CCCC#N	C=CC[CH]C#N + [H]	93.3
amino	N#CCCN	N#C[CH]CN + [H]	93.4
2-thienyl	N#CCCc1cccs1	N#C[CH]Cc1cccs1 + [H]	93.5
carbamoyl	N#CCCC(N)=O	N#C[CH]CC(N)=O + [H]	93.5
4-fluorophenyl	N#CCCc1ccc(F)cc1	N#C[CH]Cc1ccc(F)cc1 + [H]	93.5
4-chlorophenyl	N#CCCc1ccc(Cl)cc1	N#C[CH]Cc1ccc(Cl)cc1 + [H]	93.5
hydroxymethyl	N#CCCCO	N#C[CH]CCO + [H]	93.7
difluoromethyl	N#CCCC(F)F	N#C[CH]CC(F)F + [H]	93.7
carboxymethyl	N#CCCCC(=O)O	N#C[CH]CCC(=O)O + [H]	93.8
chloro	N#CCCCl	N#C[CH]CCl + [H]	94.0
methoxy	COCCC#N	COC[CH]C#N + [H]	94.3
acetoxy	CC(=O)OCCC#N	CC(=O)OC[CH]C#N + [H]	94.5
cyano	N#CCCC#N	N#C[CH]CC#N + [H]	94.5

Deprotonation enthalpy

substituent	molecule	product	deprotonation enthalpy (kcal/mol)
cyano	N#Cc1nc(C2CC2)c[nH]1	N#Cc1nc(C2CC2)c[n-]1	329.7
methylsulfonyl	CS(=O)(=O)c1nc(C2CC2)c[nH]1	CS(=O)(=O)c1nc(C2CC2)c[n-]1	333.3
carboxy	O=C(O)c1nc(C2CC2)c[nH]1	O=C(O)c1nc(C2CC2)c[n-]1	334.7
bromo	Brc1nc(C2CC2)c[nH]1	Brc1nc(C2CC2)c[n-]1	337.7
formyl	O=Cc1nc(C2CC2)c[nH]1	O=Cc1nc(C2CC2)c[n-]1	339.1
methoxycarbonyl	COC(=O)c1nc(C2CC2)c[nH]1	COC(=O)c1nc(C2CC2)c[n-]1	340.3
acetyl	CC(=O)c1nc(C2CC2)c[nH]1	CC(=O)c1nc(C2CC2)c[n-]1	340.3
phenyl	c1ccc(-c2nc(C3CC3)c[nH]2)cc1	c1ccc(-c2nc(C3CC3)c[n-]2)cc1	341.3
ethynyl	C#Cc1nc(C2CC2)c[nH]1	C#Cc1nc(C2CC2)c[n-]1	341.5
mercapto	Sc1nc(C2CC2)c[nH]1	Sc1nc(C2CC2)c[n-]1	341.9
methylthio	CSc1nc(C2CC2)c[nH]1	CSc1nc(C2CC2)c[n-]1	344.5
vinyl	C=Cc1nc(C2CC2)c[nH]1	C=Cc1nc(C2CC2)c[n-]1	345.0
aminomethyl	NCc1nc(C2CC2)c[nH]1	NCc1nc(C2CC2)c[n-]1	347.6
tert-butyl	CC(C)(C)c1nc(C2CC2)c[nH]1	CC(C)(C)c1nc(C2CC2)c[n-]1	347.7
cyclopropyl	c1[nH]c(C2CC2)nc1C1CC1	c1[n-]c(C2CC2)nc1C1CC1	348.7
isopropyl	CC(C)c1nc(C2CC2)c[nH]1	CC(C)c1nc(C2CC2)c[n-]1	348.7
H	c1nc(C2CC2)c[nH]1	c1nc(C2CC2)c[n-]1	349.0
methoxy	COc1nc(C2CC2)c[nH]1	COc1nc(C2CC2)c[n-]1	349.0
amino	Nc1nc(C2CC2)c[nH]1	Nc1nc(C2CC2)c[n-]1	349.2
methyl	Cc1nc(C2CC2)c[nH]1	Cc1nc(C2CC2)c[n-]1	350.4

substituent	molecule	product	deprotonation enthalpy (kcal/mol)
nitro	C=CCNC(=O)c1cccc([N+](=O)[O-])c1	C=CC[N-]C(=O)c1cccc([N+](=O)[O-])c1	341.6
formyl	C=CCNC(=O)c1cccc(C=O)c1	C=CC[N-]C(=O)c1cccc(C=O)c1	343.8
trifluoromethyl	C=CCNC(=O)c1cccc(C(F)(F)F)c1	C=CC[N-]C(=O)c1cccc(C(F)(F)F)c1	344.3
carbamoyl	C=CCNC(=O)c1cccc(C(N)=O)c1	C=CC[N-]C(=O)c1cccc(C(N)=O)c1	344.5
bromo	C=CCNC(=O)c1cccc(Br)c1	C=CC[N-]C(=O)c1cccc(Br)c1	345.6
chloro	C=CCNC(=O)c1cccc(Cl)c1	C=CC[N-]C(=O)c1cccc(Cl)c1	346.2
fluoro	C=CCNC(=O)c1cccc(F)c1	C=CC[N-]C(=O)c1cccc(F)c1	347.1
mercapto	C=CCNC(=O)c1cccc(S)c1	C=CC[N-]C(=O)c1cccc(S)c1	347.6
acetoxy	C=CCNC(=O)c1cccc(OC(C)=O)c1	C=CC[N-]C(=O)c1cccc(OC(C)=O)c1	347.7
ethynyl	C#Cc1cccc(C(=O)NCC=C)c1	C#Cc1cccc(C(=O)[N-]CC=C)c1	347.7
hydroxymethyl	C=CCNC(=O)c1cccc(CO)c1	C=CC[N-]C(=O)c1cccc(CO)c1	348.0
methylthio	C=CCNC(=O)c1cccc(SC)c1	C=CC[N-]C(=O)c1cccc(SC)c1	348.6
vinyl	C=CCNC(=O)c1cccc(C=C)c1	C=CC[N-]C(=O)c1cccc(C=C)c1	349.3
hydroxy	C=CCNC(=O)c1cccc(O)c1	C=CC[N-]C(=O)c1cccc(O)c1	349.4
aminomethyl	C=CCNC(=O)c1cccc(CN)c1	C=CC[N-]C(=O)c1cccc(CN)c1	349.4
H	C=CCNC(=O)c1ccccc1	C=CC[N-]C(=O)c1ccccc1	350.4
tert-butyl	C=CCNC(=O)c1cccc(C(C)(C)C)c1	C=CC[N-]C(=O)c1cccc(C(C)(C)C)c1	350.7
methyl	C=CCNC(=O)c1cccc(C)c1	C=CC[N-]C(=O)c1cccc(C)c1	351.1
ethyl	C=CCNC(=O)c1cccc(CC)c1	C=CC[N-]C(=O)c1cccc(CC)c1	351.1
dimethylamino	C=CCNC(=O)c1cccc(N(C)C)c1	C=CC[N-]C(=O)c1cccc(N(C)C)c1	352.7